Calculated geometry (isolated molecules, Å, at the energy minimum)

27
C7H15F2O2P
H -1.8680 -1.8524 0.3804
H -1.0263 -0.5554 -1.4983
H 0.6510 1.3406 3.0794
H -0.0242 2.6478 2.0938
O 0.2214 0.7895 1.1902
C -0.7812 0.6904 0.2148
H -1.0854 1.3511 2.7085
F -1.9580 1.9666 -1.3947
C -0.1978 -0.1229 -0.9364
F -0.1105 2.8119 -0.5996
H 0.3265 0.5583 -1.6109
H -2.8861 -1.3048 1.7278
C 1.1491 -2.1746 -2.1712
C 2.5504 -0.5598 -0.3961
P 0.9707 -1.4895 -0.4735
O -1.9809 0.1948 0.7406
H 0.2310 -2.6807 -2.4681
H 1.9535 -2.9097 -2.1766
H 2.6748 0.0932 -1.2619
H 2.5751 0.0407 0.5096
H -1.1107 -1.3077 1.8869
C -1.2051 2.0820 -0.2765
H 1.3782 -1.3974 -2.9029
H -1.7839 2.6226 0.4696
C -1.9466 -1.1465 1.2071
C -0.0921 1.5842 2.3266
H 3.3750 -1.2722 -0.3685
SMILES: COC(CP(C)C)(OC)C(F)F